# Vibrations (computed, isolated molecules, harmonic)

## C=CCCC(=O)OO[N+](=O)[O-], C5H7NO5

Frequencies (harmonic, cm-1): 26, 48, 68, 78, 108, 118, 222, 307, 338, 364, 376, 424, 510, 575, 656, 684, 721, 734, 808, 851, 875, 947, 951, 963, 985, 1016, 1040, 1087, 1156, 1235, 1260, 1324, 1331, 1361, 1389, 1459, 1475, 1493, 1696, 1788, 1867, 3054, 3062, 3106, 3120, 3144, 3152, 3242
Zero-point energy: 80.9 kcal/mol
Entropy at 298.15 K (vibrations below 60 cm^-1 counted as 60): 444.9 J/(mol K)
Rotational constants (GHz): 1.969, 0.736, 0.611

## C#CN(F)C(=O)O, C3H2FNO2

Frequencies (harmonic, cm-1): 85, 143, 205, 297, 411, 461, 512, 542, 567, 597, 715, 752, 768, 1079, 1192, 1207, 1420, 1865, 2196, 3470, 3804
Zero-point energy: 31.9 kcal/mol
Entropy at 298.15 K (vibrations below 60 cm^-1 counted as 60): 343.1 J/(mol K)
Rotational constants (GHz): 4.451, 2.446, 1.611

## NNc1c(S)ccc2c1N(/C=N/c1nnno1)CCCC2, C12H15N7OS

Frequencies (harmonic, cm-1): 22, 26, 43, 75, 89, 109, 115, 143, 158, 182, 210, 234, 249, 265, 283, 302, 311, 327, 341, 357, 372, 392, 402, 484, 502, 523, 561, 582, 596, 627, 675, 683, 700, 750, 762, 785, 794, 823, 828, 834, 851, 874, 926, 939, 945, 974, 977, 1008, 1014, 1025, 1038, 1055, 1083, 1096, 1119, 1133, 1141, 1166, 1195, 1219, 1242, 1278, 1288, 1295, 1314, 1320, 1322, 1354, 1378, 1383, 1389, 1398, 1404, 1410, 1458, 1467, 1482, 1486, 1486, 1495, 1499, 1541, 1582, 1621, 1639, 1662, 1682, 2673, 3025, 3031, 3036, 3066, 3079, 3089, 3090, 3134, 3140, 3187, 3205, 3471, 3504, 3576
Zero-point energy: 176.5 kcal/mol
Entropy at 298.15 K (vibrations below 60 cm^-1 counted as 60): 583.7 J/(mol K)
Rotational constants (GHz): 0.401, 0.187, 0.148